Electron affinities of radicals, calculated (gas phase, 298.15 K, ±2 kJ/mol)

radical,anion,electron affinity (kJ/mol)
COC(=O)c1cnccc1C([NH])=O,COC(=O)c1cnccc1C([NH-])=O,345
COC(=O)c1cnccc1C[O],COC(=O)c1cnccc1C[O-],235
COC(=O)c1cnccc1[NH],COC(=O)c1cnccc1[NH-],263